**Proton affinities of CCCCCC#N (calculated, gas phase, 298.15 K, machine-learned potential, ±0.4 kcal/mol)**

ion formed: atom; proton affinity (kcal/mol)
CCCCCC#[NH+]: N; 191.9